## Vibrations, calculated (isolated molecules, harmonic)

### N#CN1CCC(NC(=O)Nc2nnns2)CC1, C8H11N7OS

Harmonic vibrations (cm^-1): 20, 30, 51, 84, 88, 109, 153, 174, 215, 242, 246, 289, 312, 375, 401, 408, 458, 492, 506, 541, 576, 578, 594, 615, 642, 664, 694, 705, 758, 770, 820, 849, 873, 928, 942, 974, 1011, 1027, 1039, 1081, 1107, 1114, 1154, 1162, 1194, 1210, 1224, 1267, 1288, 1295, 1332, 1358, 1362, 1369, 1387, 1397, 1407, 1436, 1478, 1479, 1491, 1506, 1516, 1542, 1601, 1788, 2276, 2988, 3000, 3056, 3057, 3084, 3110, 3116, 3118, 3121, 3508, 3635
Zero-point energy: 561 kJ/mol
Entropy at 298.15 K (vibrations below 60 cm^-1 counted as 60): 522.1 J/(mol K)
Rotational constants (GHz): 0.691, 0.240, 0.197

### N#CN1CC[C@@H]2CC[C@@H](O)[C@@]2(OC(F)(F)F)CC1, C11H15F3N2O2

Harmonic vibrations (cm^-1): 35, 53, 76, 82, 105, 138, 141, 160, 207, 214, 219, 251, 294, 306, 352, 371, 397, 405, 415, 471, 498, 512, 522, 570, 607, 626, 635, 677, 696, 723, 742, 757, 810, 833, 880, 902, 915, 940, 978, 993, 1009, 1022, 1054, 1086, 1095, 1104, 1118, 1139, 1161, 1177, 1191, 1199, 1213, 1231, 1245, 1256, 1277, 1295, 1316, 1322, 1330, 1341, 1357, 1360, 1366, 1390, 1395, 1399, 1414, 1417, 1441, 1487, 1491, 1494, 1496, 1509, 1513, 2265, 3044, 3060, 3067, 3069, 3070, 3072, 3075, 3077, 3092, 3109, 3116, 3126, 3127, 3130, 3846
Zero-point energy: 697 kJ/mol
Entropy at 298.15 K (vibrations below 60 cm^-1 counted as 60): 533.5 J/(mol K)
Rotational constants (GHz): 0.616, 0.374, 0.312

### N#CN1CC[C@@H]2CC[C@@H](O)[C@]2(OC(F)(F)F)CC1, C11H15F3N2O2

Harmonic vibrations (cm^-1): 41, 50, 76, 88, 101, 126, 163, 180, 197, 227, 234, 251, 302, 321, 327, 374, 378, 395, 437, 461, 501, 523, 539, 566, 601, 621, 627, 649, 684, 718, 736, 772, 811, 858, 890, 909, 928, 935, 964, 968, 1001, 1039, 1041, 1068, 1082, 1099, 1142, 1153, 1171, 1183, 1209, 1213, 1222, 1232, 1255, 1274, 1277, 1294, 1304, 1313, 1325, 1340, 1367, 1372, 1388, 1389, 1398, 1412, 1416, 1426, 1430, 1488, 1490, 1496, 1508, 1519, 1524, 2266, 3039, 3047, 3051, 3054, 3057, 3068, 3076, 3080, 3083, 3105, 3106, 3112, 3133, 3136, 3834
Zero-point energy: 698 kJ/mol
Entropy at 298.15 K (vibrations below 60 cm^-1 counted as 60): 532.0 J/(mol K)
Rotational constants (GHz): 0.664, 0.344, 0.290

### N#CN1CC[C@@H]2CC[C@H](O)[C@]2(OC(F)(F)F)CC1, C11H15F3N2O2

Harmonic vibrations (cm^-1): 45, 57, 63, 85, 115, 153, 172, 179, 205, 223, 261, 287, 296, 319, 345, 359, 375, 412, 440, 454, 472, 515, 520, 576, 612, 622, 630, 637, 674, 713, 744, 777, 826, 854, 899, 922, 925, 945, 956, 976, 1003, 1028, 1033, 1063, 1083, 1106, 1119, 1134, 1169, 1177, 1179, 1195, 1204, 1228, 1240, 1254, 1270, 1290, 1300, 1314, 1328, 1338, 1351, 1360, 1383, 1386, 1396, 1404, 1412, 1415, 1423, 1484, 1486, 1488, 1497, 1506, 1510, 2268, 3032, 3049, 3055, 3061, 3065, 3077, 3077, 3083, 3106, 3112, 3114, 3116, 3132, 3135, 3852
Zero-point energy: 697 kJ/mol
Entropy at 298.15 K (vibrations below 60 cm^-1 counted as 60): 529.8 J/(mol K)
Rotational constants (GHz): 0.592, 0.352, 0.281